Calculated positions (Å) and forces (eV/Å, ±0.009), distorted molecules. Atoms in the order of the SMILES, hydrogens last

## NC[C@@H](S)CC1CC1

Energy above the relaxed shape: 2.111 eV

atom x y z Fx Fy Fz
N1 1.119 -2.805 -1.248 2.361 0.303 -0.262
C2 0.084 -2.065 -0.657 -0.399 -2.241 5.722
C3 0.153 -0.640 -0.610 6.388 3.808 -0.036
S4 0.319 0.058 -2.287 -0.212 0.063 -0.381
C5 -0.785 0.160 0.156 -0.241 1.454 2.921
C6 -0.494 1.768 0.256 -1.926 -5.477 0.152
C7 -1.003 2.427 1.546 -2.509 0.364 -1.228
C8 0.370 2.075 1.348 4.440 3.385 0.198
H9 0.881 -3.768 -1.384 -0.065 -0.191 0.056
H10 2.021 -2.745 -0.713 -1.443 -0.093 -0.767
H11 -0.027 -2.367 0.587 0.065 0.610 -2.801
H12 -0.845 -2.296 -1.031 -2.076 -1.077 -1.234
H13 1.240 -0.313 -0.067 -2.281 -1.076 -1.340
H14 1.081 -0.946 -2.736 0.006 -0.014 -0.062
H15 -1.741 0.001 -0.229 -1.952 -0.105 -0.518
H16 -0.751 -0.300 1.210 -0.296 0.922 -1.204
H17 -0.506 2.166 -0.728 0.223 1.049 -0.217
H18 -1.640 1.864 2.211 0.137 -0.303 -0.071
H19 -1.411 3.400 1.339 0.398 0.488 0.366
H20 0.817 1.380 2.018 0.200 -0.810 -0.033
H21 1.078 2.932 1.106 -0.818 -1.058 0.736

## C=C[C@@H](S)S/C=C\CC

Energy above the relaxed shape: 0.241 eV

atom x y z Fx Fy Fz
C1 -1.960 2.430 1.751 -1.385 0.017 -0.718
C2 -2.045 2.232 0.440 1.252 -0.567 -0.521
C3 -0.833 2.091 -0.510 -0.898 1.614 -0.058
S4 0.788 2.511 0.205 -0.301 0.644 -0.510
S5 -0.882 0.518 -1.361 0.341 -0.808 0.526
C6 -0.596 -0.549 0.060 -0.306 0.027 -1.359
C7 0.168 -1.648 0.002 -0.756 0.557 1.259
C8 1.039 -2.063 -1.098 0.761 -0.947 0.605
C9 2.424 -2.446 -0.572 0.264 1.087 -0.220
H10 -1.045 2.605 2.220 1.317 0.206 0.631
H11 -2.853 2.489 2.349 -0.143 -0.063 0.096
H12 -2.970 2.013 -0.070 -0.284 0.152 0.080
H13 -0.993 2.857 -1.329 0.317 -0.834 0.773
H14 0.939 1.383 0.857 0.085 -0.688 0.391
H15 -1.267 -0.361 0.873 -0.042 0.124 0.484
H16 0.137 -2.264 0.915 0.143 0.091 -0.501
H17 0.605 -2.925 -1.575 -0.234 -0.508 -0.290
H18 1.106 -1.310 -1.841 0.095 0.828 -0.649
H19 2.397 -3.198 0.191 -0.170 -0.541 0.294
H20 2.925 -1.577 -0.132 -0.217 -0.027 0.008
H21 3.071 -2.759 -1.373 0.160 -0.364 -0.320

## C=CN[C@@H](C=C)CO

Energy above the relaxed shape: 9.216 eV

atom x y z Fx Fy Fz
C1 -1.695 -1.938 0.614 -2.670 1.858 12.712
C2 -1.079 -1.696 -0.381 2.776 -0.653 -13.290
N3 -0.601 -0.583 -0.867 6.509 8.876 -3.764
C4 -0.227 0.672 -0.093 -4.397 -6.197 6.656
C5 0.943 0.429 1.083 -18.418 19.182 -2.060
C6 1.824 -0.257 1.180 14.101 -15.917 -1.871
C7 -0.072 1.808 -0.921 4.894 1.456 3.062
O8 1.071 1.550 -1.685 4.246 -0.653 -0.713
H9 -2.079 -2.854 0.922 -0.847 -1.002 0.480
H10 -1.359 -0.960 1.533 -1.499 -3.435 -2.207
H11 -1.285 -2.157 -1.439 0.294 -1.162 2.202
H12 0.110 -0.290 -1.880 -2.862 -2.578 3.618
H13 -1.337 0.681 0.752 3.064 0.793 -2.433
H14 0.799 1.536 1.759 0.452 -3.253 -1.309
H15 2.533 -0.327 1.947 1.019 -0.191 0.601
H16 1.707 -1.120 0.287 1.130 1.566 2.425
H17 -0.838 2.058 -1.496 -3.228 0.658 -2.783
H18 0.197 2.677 -0.310 -0.607 0.103 0.266
H19 1.988 1.425 -1.127 -3.958 0.548 -1.591

## C=C(C)/C(=C\C#CC)C1CC1

Energy above the relaxed shape: 0.489 eV

atom x y z Fx Fy Fz
C1 0.095 0.045 -2.023 0.037 -0.481 3.043
C2 -0.787 -0.121 -0.987 0.381 0.517 -2.431
C3 -2.291 -0.150 -1.276 1.325 -0.703 -0.416
C4 -0.329 -0.294 0.386 -1.643 -0.943 -0.090
C5 0.604 0.431 0.967 1.874 0.768 1.797
C6 1.375 1.492 0.373 -3.510 -4.736 2.362
C7 2.019 2.364 -0.035 3.488 4.633 -2.027
C8 2.825 3.459 -0.571 0.668 0.106 -0.536
C9 -1.087 -1.310 1.181 -0.264 -0.613 -0.175
C10 -0.836 -2.803 0.903 0.630 0.800 -1.728
C11 -0.405 -2.209 2.152 1.623 0.762 2.095
H12 1.169 0.036 -1.817 -0.395 0.030 -0.193
H13 -0.234 0.156 -3.001 -0.539 0.197 -1.569
H14 -2.779 0.587 -0.696 -0.627 0.830 0.608
H15 -2.505 0.025 -2.342 0.174 -0.154 0.453
H16 -2.665 -1.120 -0.965 -0.281 -0.126 -0.138
H17 0.846 0.178 2.042 -0.238 0.474 -1.306
H18 2.358 4.432 -0.426 -0.134 -0.110 0.053
H19 2.983 3.333 -1.659 -0.172 0.017 0.471
H20 3.837 3.528 -0.129 -0.595 -0.253 -0.022
H21 -2.131 -1.081 1.397 0.285 0.074 -0.080
H22 -0.095 -3.003 0.122 -0.281 -0.014 0.448
H23 -1.685 -3.414 0.887 -0.980 -0.865 0.011
H24 0.684 -2.021 2.285 -0.947 -0.296 -0.107
H25 -0.900 -2.464 3.095 0.117 0.087 -0.523

## CC(C)C[C@@H](O)[C@H](N)O

Energy above the relaxed shape: 6.053 eV

atom x y z Fx Fy Fz
C1 1.700 0.971 1.582 -0.435 -0.151 -2.534
C2 0.503 1.432 0.614 -0.917 -5.455 2.855
C3 0.881 2.617 0.072 -0.066 8.025 -7.036
C4 0.152 0.416 -0.565 -9.142 1.786 11.317
C5 -0.279 -0.903 0.038 -0.429 1.977 4.760
O6 -1.292 -0.739 0.995 -3.082 1.791 2.226
C7 -0.770 -1.915 -0.716 2.780 -4.075 -12.651
N8 -1.837 -1.632 -1.820 -2.781 0.573 5.801
O9 -0.957 -3.133 -0.194 -1.557 -1.316 3.082
H10 2.527 0.673 0.940 0.339 0.283 -0.191
H11 2.060 1.767 2.222 -0.353 0.000 0.233
H12 1.468 0.058 2.060 -0.512 -0.636 1.154
H13 -0.347 1.549 1.327 0.221 -0.177 -0.905
H14 1.672 2.607 -0.818 -0.868 -0.243 2.414
H15 1.016 3.444 0.759 0.759 -0.071 0.184
H16 0.019 3.212 -0.686 1.541 -1.902 2.050
H17 -0.684 0.692 -1.042 -2.356 1.768 -2.409
H18 0.870 0.149 -0.973 11.923 -3.141 -7.849
H19 0.397 -1.345 0.690 2.867 -0.639 0.345
H20 -1.703 -1.576 1.294 0.830 0.588 -0.572
H21 0.199 -2.246 -1.476 -1.658 1.657 1.074
H22 -1.590 -0.982 -2.530 0.741 0.723 -0.209
H23 -2.621 -1.085 -1.127 2.207 -1.642 -2.871
H24 -1.454 -3.684 -0.798 -0.052 0.277 -0.269

## Cl/N=C\C=C\C1CC1

Energy above the relaxed shape: 0.230 eV

atom x y z Fx Fy Fz
Cl1 0.996 -2.159 -3.024 -0.083 0.175 -0.191
N2 0.249 -0.639 -3.518 0.669 -1.161 -0.894
C3 -0.061 0.100 -2.546 -1.086 1.221 1.081
C4 0.035 -0.109 -1.108 -0.846 1.731 0.301
C5 -0.439 0.847 -0.250 0.984 -1.189 -1.023
C6 -0.337 0.762 1.217 -0.967 1.565 -0.817
C7 -0.501 -0.533 1.898 -1.300 -1.604 0.888
C8 0.818 0.119 1.879 0.388 -1.548 -2.061
H9 -0.566 1.027 -2.889 0.410 -0.443 0.293
H10 0.453 -1.010 -0.743 0.423 -0.729 0.198
H11 -0.860 1.733 -0.701 -0.120 0.199 0.146
H12 -0.779 1.616 1.710 0.106 -0.010 0.134
H13 -0.689 -1.414 1.265 0.216 0.529 0.387
H14 -1.061 -0.530 2.847 0.347 -0.051 -0.640
H15 1.555 -0.336 1.227 -0.019 0.206 0.043
H16 1.183 0.498 2.749 0.878 1.109 2.157